Electron affinities of radicals, computed (gas phase, 298.15 K, from a machine-learned potential, ±0.5 kcal/mol)

radical: anion; electron affinity (kcal/mol)
[S]C1CCCC(C2CC2)O1: [S-]C1CCCC(C2CC2)O1; 53.5
CCc1oc(C([NH])=O)cc1CN: CCc1oc(C([NH-])=O)cc1CN; 70.0
CCc1oc(C(N)=O)cc1C[NH]: CCc1oc(C(N)=O)cc1C[NH-]; 30.2
CCC(CC[O])OC(C)=O: CCC(CC[O-])OC(C)=O; 49.2
[CH2]C(=O)OC(CC)CCO: [CH2-]C(=O)OC(CC)CCO; 50.4
NCc1nc(C[O])c[nH]1: NCc1nc(C[O-])c[nH]1; 42.2
NCC1=NC(CO)=C[N]1: NCc1nc(CO)c[n-]1; 64.6
NCOc1cccc(C[O])c1: NCOc1cccc(C[O-])c1; 53.2
C=CC(OC(=O)[CH]C(F)F)C(F)(F)F: C=CC(OC(=O)[CH-]C(F)F)C(F)(F)F; 68.5
[CH2]S(=O)(=O)COC(=O)c1cccc(S)c1: [CH2-]S(=O)(=O)COC(=O)c1cccc(S)c1; 61.5
CS(=O)(=O)[CH]OC(=O)c1cccc(S)c1: CS(=O)(=O)[CH-]OC(=O)c1cccc(S)c1; 56.5
CS(=O)(=O)COC(=O)c1cccc([S])c1: CS(=O)(=O)COC(=O)c1cccc([S-])c1; 66.9